Calculated isomers (isolated molecules, 298.15 K, from a machine-learned potential, ±0.3 kcal/mol)

**C10H19N3O3**

isomer                                        relative enthalpy (kcal/mol)
CCO[C@@H]1N[C@@]2(C=O)N[C@H](C)CC[C@@]2(N)O1  0.0
CCO[C@@H]1N[C@]2(C=O)N[C@@H](C)CC[C@]2(N)O1   2.9
CCO[C@@H]1N[C@@]2(C=O)N[C@@H](C)CC[C@]2(N)O1  10.9
CCO[C@@H]1N[C@]2(C=O)N[C@@H](C)CC[C@@]2(N)O1  13.0

**C16H13FO**

isomer                               relative enthalpy (kcal/mol)
O=C[C@@H](/C=C/c1ccccc1)c1ccc(F)cc1  0.0
O=C[C@@H](/C=C\c1ccccc1)c1ccc(F)cc1  1.6